# Computed conformers (isolated molecules, atoms numbered as in the SMILES, hydrogens last, ±0.004 eV)

## C=C(/C=C/O)c1ccc(F)cc1

conformer: shape | relative energy (eV)
1: C1-C2-C3-C4 -180°; C3-C4-O5-H17 0°; C1-C2-C6-C7 -91° | 0.000
2: C1-C2-C3-C4 -41°; C3-C4-O5-H17 -3°; C1-C2-C6-C7 -33° | 0.021
3: C1-C2-C3-C4 180°; C3-C4-O5-H17 -180°; C1-C2-C6-C7 90° | 0.032
4: C1-C2-C3-C4 -42°; C3-C4-O5-H17 173°; C1-C2-C6-C7 -32° | 0.064

## C=C(/C=C/O)c1ccccc1

1: C1-C2-C3-C4 180°; C3-C4-O5-H16 0°; C1-C2-C6-C7 -90° | 0.000
2: C1-C2-C3-C4 -41°; C3-C4-O5-H16 -4°; C1-C2-C6-C7 -34° | 0.023
3: C1-C2-C3-C4 180°; C3-C4-O5-H16 180°; C1-C2-C6-C7 -90° | 0.033
4: C1-C2-C3-C4 -41°; C3-C4-O5-H16 174°; C1-C2-C6-C7 -34° | 0.069

## C=C(/C=C\O)c1ccccc1

1: C1-C2-C3-C4 -44°; C3-C4-O5-H16 -2°; C1-C2-C6-C7 -34° | 0.000
2: C1-C2-C3-C4 180°; C3-C4-O5-H16 0°; C1-C2-C6-C7 90° | 0.020
3: C1-C2-C3-C4 -17°; C3-C4-O5-H16 -175°; C1-C2-C6-C7 -39° | 0.128
4: C1-C2-C3-C4 -180°; C3-C4-O5-H16 180°; C1-C2-C6-C7 89° | 0.215

## C=C(/C=C/OC(C)=O)C(F)F

1: C1-C2-C3-C4 180°; C3-C4-O5-C6 -179°; C4-O5-C6-C7 180°; C1-C2-C9-F10 -120° | 0.000
2: C1-C2-C3-C4 34°; C3-C4-O5-C6 178°; C4-O5-C6-C7 178°; C1-C2-C9-F10 -122° | 0.048
3: C1-C2-C3-C4 -34°; C3-C4-O5-C6 -179°; C4-O5-C6-C7 -178°; C1-C2-C9-F10 3° | 0.095
4: C1-C2-C3-C4 -180°; C3-C4-O5-C6 0°; C4-O5-C6-C7 180°; C1-C2-C9-F10 -121° | 0.127
5: C1-C2-C3-C4 174°; C3-C4-O5-C6 -24°; C4-O5-C6-C7 180°; C1-C2-C9-F10 1° | 0.159

## C=C(/C=C\OC(C)=O)C(F)F

1: C1-C2-C3-C4 171°; C3-C4-O5-C6 175°; C4-O5-C6-C7 -179°; C1-C2-C9-F10 114° | 0.000
2: C1-C2-C3-C4 1°; C3-C4-O5-C6 178°; C4-O5-C6-C7 180°; C1-C2-C9-F10 -123° | 0.004
3: C1-C2-C3-C4 5°; C3-C4-O5-C6 -179°; C4-O5-C6-C7 -180°; C1-C2-C9-F10 123° | 0.047
4: C1-C2-C3-C4 -179°; C3-C4-O5-C6 -177°; C4-O5-C6-C7 -178°; C1-C2-C9-F10 -121° | 0.052
5: C1-C2-C3-C4 -58°; C3-C4-O5-C6 -61°; C4-O5-C6-C7 176°; C1-C2-C9-F10 -7° | 0.157

## C=C(/C=C/OC(C)=O)P(C)C

1: C1-C2-C3-C4 -172°; C3-C4-O5-C6 169°; C4-O5-C6-C7 177°; C1-C2-P9-C10 -9° | 0.000
2: C1-C2-C3-C4 -45°; C3-C4-O5-C6 176°; C4-O5-C6-C7 180°; C1-C2-P9-C10 133° | 0.071
3: C1-C2-C3-C4 -43°; C3-C4-O5-C6 -179°; C4-O5-C6-C7 -179°; C1-C2-P9-C10 -123° | 0.072
4: C1-C2-C3-C4 180°; C3-C4-O5-C6 -180°; C4-O5-C6-C7 180°; C1-C2-P9-C10 51° | 0.078